Relaxed molecules: computed positions (Å); atoms in the order of the SMILES, hydrogens last

atom x y z
C1 1.172 -1.545 2.218
C2 0.229 -0.454 2.598
Cl3 0.002 -0.311 4.317
C4 -0.464 0.370 1.804
C5 -0.382 0.420 0.336
C6 0.833 0.351 -0.352
C7 0.870 0.414 -1.737
C8 -0.317 0.558 -2.457
C9 -0.280 0.625 -3.889
N10 -0.250 0.677 -5.045
C11 -1.535 0.654 -1.783
C12 -1.560 0.592 -0.400
H13 2.192 -1.291 2.509
H14 1.141 -1.733 1.149
H15 0.900 -2.457 2.747
H16 -1.169 1.046 2.269
H17 1.758 0.275 0.200
H18 1.812 0.365 -2.263
H19 -2.449 0.777 -2.345
H20 -2.503 0.667 0.122

Bonds of each atom but hydrogen, with their lengths:
C1: C2 1.491, H13 1.091, H14 1.086, H15 1.089
C2: C1 1.491, Cl3 1.740, C4 1.338
Cl3: C2 1.740
C4: C2 1.338, C5 1.471, H16 1.082
C5: C4 1.471, C6 1.398, C12 1.400
C6: C5 1.398, C7 1.387, H17 1.080
C7: C6 1.387, C8 1.396, H18 1.080
C8: C7 1.396, C9 1.434, C11 1.395
C9: C8 1.434, N10 1.158
N10: C9 1.158
C11: C8 1.395, C12 1.385, H19 1.080
C12: C5 1.400, C11 1.385, H20 1.080

Double bond: C2=C4
Triple bond: C9#N10
Aromatic bonds: C5:C6, C5:C12, C6:C7, C7:C8, C8:C11, C11:C12

C2=C4 E: Cl3 and C5 on opposite sides

SMILES: C/C(Cl)=C\c1ccc(C#N)cc1


atom x y z
O1 -1.956 0.591 -1.628
C2 -1.309 -0.094 -2.674
C3 0.187 -0.058 -2.614
C4 0.905 0.519 -1.642
C5 2.357 0.525 -1.642
C6 3.147 0.950 -0.638
C7 2.725 1.441 0.679
C8 1.913 0.831 1.554
C9 1.284 -0.515 1.387
C10 -0.231 -0.535 1.421
C11 -0.895 -1.745 1.204
C12 -2.282 -1.813 1.222
C13 -3.035 -0.666 1.464
C14 -2.386 0.543 1.678
C15 -0.994 0.607 1.656
H16 -1.809 0.117 -0.805
H17 -1.644 0.379 -3.598
H18 -1.639 -1.139 -2.723
H19 0.701 -0.555 -3.432
H20 0.391 1.015 -0.828
H21 2.836 0.178 -2.551
H22 4.216 0.971 -0.820
H23 3.184 2.372 0.996
H24 1.742 1.325 2.504
H25 1.639 -1.160 2.197
H26 1.621 -0.971 0.456
H27 -0.315 -2.640 1.013
H28 -2.777 -2.758 1.048
H29 -4.114 -0.714 1.472
H30 -2.961 1.442 1.848
H31 -0.503 1.560 1.801

Bonds of each atom but hydrogen, with their lengths:
O1: C2 1.408, H16 0.961
C2: O1 1.408, C3 1.498, H17 1.091, H18 1.097
C3: C2 1.498, C4 1.339, H19 1.086
C4: C3 1.339, C5 1.452, H20 1.083
C5: C4 1.452, C6 1.346, H21 1.084
C6: C5 1.346, C7 1.468, H22 1.085
C7: C6 1.468, C8 1.341, H23 1.085
C8: C7 1.341, C9 1.495, H24 1.084
C9: C8 1.495, C10 1.516, H25 1.095, H26 1.090
C10: C9 1.516, C11 1.397, C15 1.393
C11: C10 1.397, C12 1.389, H27 1.083
C12: C11 1.389, C13 1.393, H28 1.081
C13: C12 1.393, C14 1.389, H29 1.080
C14: C13 1.389, C15 1.394, H30 1.081
C15: C10 1.393, C14 1.394, H31 1.082

Double bonds: C3=C4, C5=C6, C7=C8
Aromatic bonds: C10:C11, C10:C15, C11:C12, C12:C13, C13:C14, C14:C15

C3=C4 E: C2 and C5 on opposite sides
C5=C6 Z: C4 and C7 on the same side
C7=C8 Z: C6 and C9 on the same side

SMILES: OC/C=C/C=C\C=C/Cc1ccccc1


atom x y z
N1 0.275 -1.270 3.900
C2 0.609 -2.332 3.133
O3 0.894 -3.426 3.580
C4 0.534 -2.130 1.625
C5 0.830 -0.757 1.080
O6 0.607 0.292 1.638
O7 1.352 -0.845 -0.146
C8 1.555 0.415 -0.831
C9 0.279 0.912 -1.441
C10 -0.248 0.274 -2.564
C11 -1.439 0.713 -3.128
C12 -2.108 1.802 -2.577
C13 -1.586 2.445 -1.461
C14 -0.398 1.997 -0.891
H15 0.215 -0.358 3.480
H16 0.376 -1.373 4.894
H17 -0.490 -2.367 1.321
H18 1.181 -2.865 1.160
H19 1.968 1.137 -0.131
H20 2.291 0.177 -1.595
H21 0.276 -0.570 -2.993
H22 -1.842 0.211 -3.996
H23 -3.032 2.147 -3.017
H24 -2.103 3.290 -1.031
H25 0.001 2.480 -0.010

Bonds of each atom but hydrogen, with their lengths:
N1: C2 1.352, H15 1.006, H16 1.004
C2: N1 1.352, O3 1.216, C4 1.523
O3: C2 1.216
C4: C2 1.523, C5 1.507, H17 1.094, H18 1.084
C5: C4 1.507, O6 1.209, O7 1.335
O6: C5 1.209
O7: C5 1.335, C8 1.448
C8: O7 1.448, C9 1.499, H19 1.087, H20 1.087
C9: C8 1.499, C10 1.395, C14 1.392
C10: C9 1.395, C11 1.389, H21 1.082
C11: C10 1.389, C12 1.392, H22 1.081
C12: C11 1.392, C13 1.390, H23 1.080
C13: C12 1.390, C14 1.392, H24 1.080
C14: C9 1.392, C13 1.392, H25 1.081

Double bonds: C2=O3, C5=O6
Aromatic bonds: C9:C10, C9:C14, C10:C11, C11:C12, C12:C13, C13:C14

SMILES: NC(=O)CC(=O)OCc1ccccc1


atom x y z
C1 -2.382 -0.269 -2.432
C2 -1.834 -0.809 -1.153
C3 -0.873 -0.279 -0.381
C4 -0.171 0.964 -0.669
N5 0.748 1.493 0.044
C6 1.117 0.890 1.251
O7 0.543 1.037 2.299
O8 2.254 0.201 1.094
C9 2.778 -0.339 2.312
H10 -1.924 0.665 -2.740
H11 -2.246 -0.996 -3.233
H12 -3.456 -0.105 -2.336
H13 -2.275 -1.741 -0.818
H14 -0.594 -0.793 0.531
H15 -0.436 1.503 -1.572
H16 2.069 -1.028 2.762
H17 2.992 0.461 3.015
H18 3.689 -0.855 2.030

Bonds of each atom but hydrogen, with their lengths:
C1: C2 1.493, H10 1.085, H11 1.090, H12 1.091
C2: C1 1.493, C3 1.342, H13 1.084
C3: C2 1.342, C4 1.456, H14 1.083
C4: C3 1.456, N5 1.278, H15 1.085
N5: C4 1.278, C6 1.399
C6: N5 1.399, O7 1.204, O8 1.339
O7: C6 1.204
O8: C6 1.339, C9 1.432
C9: O8 1.432, H16 1.086, H17 1.086, H18 1.084

Double bonds: C2=C3, C4=N5, C6=O7

C2=C3 Z: C1 and C4 on the same side
C4=N5 Z: C3 and C6 on the same side

SMILES: C/C=C\C=N/C(=O)OC


atom x y z
C1 2.801 -0.376 1.635
C2 2.273 -0.477 0.239
O3 2.526 0.263 -0.672
O4 1.433 -1.537 0.120
C5 0.802 -1.641 -1.133
C6 -0.474 -2.391 -1.137
C7 -0.484 -0.879 -1.333
C8 -0.976 -0.037 -0.241
C9 -1.572 1.146 -0.402
C10 -2.004 1.922 0.787
N11 -2.591 3.119 0.502
O12 -1.869 1.527 1.932
H13 3.551 0.404 1.683
H14 3.221 -1.329 1.946
H15 1.978 -0.140 2.307
H16 1.483 -1.708 -1.967
H17 -0.700 -3.017 -1.985
H18 -0.826 -2.746 -0.180
H19 -0.655 -0.513 -2.335
H20 -0.841 -0.390 0.775
H21 -1.738 1.562 -1.389
H22 -2.793 3.729 1.272
H23 -2.544 3.508 -0.420

Bonds of each atom but hydrogen, with their lengths:
C1: C2 1.496, H13 1.083, H14 1.087, H15 1.088
C2: C1 1.496, O3 1.201, O4 1.358
O3: C2 1.201
O4: C2 1.358, C5 1.407
C5: O4 1.407, C6 1.480, C7 1.508, H16 1.079
C6: C5 1.480, C7 1.525, H17 1.078, H18 1.080
C7: C5 1.508, C6 1.525, C8 1.464, H19 1.080
C8: C7 1.464, C9 1.334, H20 1.084
C9: C8 1.334, C10 1.484, H21 1.084
C10: C9 1.484, N11 1.363, O12 1.219
N11: C10 1.363, H22 1.003, H23 1.002
O12: C10 1.219

Double bonds: C2=O3, C8=C9, C10=O12

C8=C9 E: C7 and C10 on opposite sides

SMILES: CC(=O)O[C@H]1C[C@H]1/C=C/C(N)=O


atom x y z
C1 -2.263 0.403 3.180
P2 -3.357 -0.205 1.829
C3 -4.134 1.351 1.271
C4 -2.095 -0.382 0.486
O5 -2.253 0.162 -0.599
C6 -0.952 -1.272 0.778
C7 0.232 -1.212 0.150
C8 0.578 -0.245 -0.959
O9 -0.064 -0.638 -2.161
C10 2.086 -0.133 -1.222
C11 2.303 0.935 -2.292
C12 2.786 0.301 0.063
C13 2.658 -1.460 -1.716
H14 -1.601 -0.393 3.514
H15 -2.892 0.691 4.022
H16 -1.666 1.261 2.873
H17 -3.394 2.129 1.088
H18 -4.839 1.685 2.030
H19 -4.679 1.164 0.348
H20 -1.099 -1.991 1.576
H21 0.992 -1.922 0.455
H22 0.221 0.750 -0.665
H23 -1.002 -0.469 -2.007
H24 1.898 1.896 -1.968
H25 1.813 0.656 -3.222
H26 3.369 1.063 -2.482
H27 2.378 1.245 0.431
H28 2.690 -0.441 0.857
H29 3.850 0.447 -0.125
H30 2.135 -1.794 -2.610
H31 3.715 -1.337 -1.958
H32 2.586 -2.246 -0.963

Bonds of each atom but hydrogen, with their lengths:
C1: P2 1.842, H14 1.088, H15 1.090, H16 1.089
P2: C1 1.842, C3 1.827, C4 1.851
C3: P2 1.827, H17 1.089, H18 1.088, H19 1.088
C4: P2 1.851, O5 1.224, C6 1.478
O5: C4 1.224
C6: C4 1.478, C7 1.342, H20 1.084
C7: C6 1.342, C8 1.512, H21 1.084
C8: C7 1.512, O9 1.418, C10 1.535, H22 1.097
O9: C8 1.418, H23 0.965
C10: C8 1.535, C11 1.527, C12 1.526, C13 1.527
C11: C10 1.527, H24 1.092, H25 1.088, H26 1.090
C12: C10 1.526, H27 1.092, H28 1.091, H29 1.090
C13: C10 1.527, H30 1.088, H31 1.091, H32 1.091

Double bonds: C4=O5, C6=C7

C8 [C@H]: H22, O9, C10 anticlockwise seen from C7
C6=C7 Z: C4 and C8 on the same side

SMILES: CP(C)C(=O)/C=C\[C@H](O)C(C)(C)C


atom x y z
C1 -3.232 0.379 -1.823
C2 -1.919 0.200 -1.975
C3 -0.859 0.813 -1.143
C4 -1.163 1.455 0.180
C5 -0.435 0.140 0.143
C6 1.012 0.062 0.503
C7 1.841 -1.147 0.010
C8 2.592 -1.127 1.359
C9 1.407 -0.330 1.948
H10 -3.632 1.043 -1.069
H11 -3.939 -0.135 -2.457
H12 -1.572 -0.467 -2.756
H13 -0.042 1.250 -1.704
H14 -2.187 1.459 0.521
H15 -0.591 2.331 0.450
H16 -1.026 -0.729 0.415
H17 1.514 0.992 0.224
H18 1.207 -2.030 -0.075
H19 2.417 -1.034 -0.906
H20 3.490 -0.513 1.303
H21 2.841 -2.081 1.817
H22 0.658 -0.997 2.376
H23 1.619 0.468 2.658

Bonds of each atom but hydrogen, with their lengths:
C1: C2 1.334, H10 1.081, H11 1.080
C2: C1 1.334, C3 1.480, H12 1.084
C3: C2 1.480, C4 1.502, C5 1.512, H13 1.083
C4: C3 1.502, C5 1.504, H14 1.079, H15 1.080
C5: C3 1.512, C4 1.504, C6 1.493, H16 1.086
C6: C5 1.493, C7 1.547, C9 1.548, H17 1.093
C7: C6 1.547, C8 1.544, H18 1.090, H19 1.088
C8: C7 1.544, C9 1.545, H20 1.089, H21 1.087
C9: C6 1.548, C8 1.545, H22 1.090, H23 1.089

Double bond: C1=C2

SMILES: C=C[C@H]1C[C@@H]1C1CCC1


atom x y z
C1 -0.640 -0.635 -3.115
O2 -0.176 -0.489 -1.792
C3 -1.124 0.193 -1.009
C4 -0.667 0.413 0.412
N5 -1.451 1.009 1.229
O6 -2.663 1.370 0.598
C7 0.682 -0.025 0.954
C8 0.824 -1.546 0.833
C9 1.799 0.676 0.171
C10 0.816 0.355 2.428
H11 0.122 -1.177 -3.667
H12 -1.577 -1.199 -3.144
H13 -0.804 0.339 -3.585
H14 -2.069 -0.361 -0.984
H15 -1.354 1.171 -1.450
H16 -3.139 1.791 1.317
H17 0.781 -1.872 -0.202
H18 1.782 -1.850 1.256
H19 0.034 -2.048 1.394
H20 1.767 0.421 -0.884
H21 2.766 0.373 0.575
H22 1.714 1.759 0.276
H23 0.727 1.430 2.573
H24 0.052 -0.128 3.034
H25 1.797 0.035 2.781

Bonds of each atom but hydrogen, with their lengths:
C1: O2 1.410, H11 1.086, H12 1.094, H13 1.094
O2: C1 1.410, C3 1.406
C3: O2 1.406, C4 1.509, H14 1.096, H15 1.097
C4: C3 1.509, N5 1.280, C7 1.518
N5: C4 1.280, O6 1.413
O6: N5 1.413, H16 0.960
C7: C4 1.518, C8 1.532, C9 1.534, C10 1.528
C8: C7 1.532, H17 1.086, H18 1.090, H19 1.091
C9: C7 1.534, H20 1.086, H21 1.091, H22 1.091
C10: C7 1.528, H23 1.088, H24 1.088, H25 1.091

Double bond: C4=N5

C4=N5 Z: C3 and O6 on the same side

SMILES: COC/C(=N\O)C(C)(C)C